Reaction energies (calculated, gas phase, 298.15 K, ±0.4 to 1 kcal/mol)

reaction: type; reaction enthalpy (kcal/mol); Gibbs energy of reaction (kcal/mol)
C=COC(C#CC)C=CO + BrBr (bromine) ⇌ C=COC(C#CC)C(Br)C(O)Br: addition of bromine to the C=C bond; -27.2; -15.3
C=COC(C#CC)C=CO + [H][H] (hydrogen) ⇌ C=COC(C=CC)C=CO: hydrogenation of the C#C bond to C=C; -40.5; -30.6
C=COC(C#CC)C=CO + [H][H] (hydrogen) ⇌ C=COC(C#CC)CCO: hydrogenation of the C=C bond; -25.6; -17.7
C=COC(C#CC)C=CO + Cl (hydrogen chloride) ⇌ C=COC(C#CC)C(Cl)CO: addition of hydrogen chloride to the C=C bond; -11.1; -0.4
C1CC1C1NC1C1CO1 + [H][H] (hydrogen) ⇌ CC(C)C1NC1C1CO1: opening of the three-membered ring with hydrogen; -37.5; -29.9
C1CC1C1NC1C1CO1 + ClCl (chlorine) ⇌ ClC1(C2NC2C2CC2)CO1 + Cl (hydrogen chloride): chlorination of a saturated carbon; -29.8; -29.3
C1CC1C1NC1C1CO1 + [H][H] (hydrogen) ⇌ CCCC1NC1C1CO1: opening of the three-membered ring with hydrogen; -35.6; -28.2
C1CC1C1NC1C1CO1 + O (water) ⇌ OCC(O)C1NC1C1CC1: opening of the epoxide with water; -23.0; -12.4
CN(C)CNC(=O)OCN + O (water) ⇌ CN(C)CN + NCOC(=O)O: hydrolysis of the C(=O)-N bond; 8.2; 7.0
CN(C)CNC(=O)OCN + O (water) ⇌ CN(C)CNC(=O)O + NCO: hydrolysis of the C(=O)-O bond; 3.7; 2.4
CN(C)CNC(=O)OCN + ClCl (chlorine) ⇌ CN(C)CNC(=O)OC(N)Cl + Cl (hydrogen chloride): chlorination of a saturated carbon; -30.9; -29.9
CN(C)CNC(=O)OCN + ClCl (chlorine) ⇌ CN(C)C(Cl)NC(=O)OCN + Cl (hydrogen chloride): chlorination of a saturated carbon; -33.3; -32.7
CC(=O)CC(O)c1ccc(F)cc1 + O (water) ⇌ CC(O)(O)CC(O)c1ccc(F)cc1: hydration of the carbonyl group; -5.9; 6.4
CC(=O)CC(O)c1ccc(F)cc1 ⇌ CC(=O)CC(=O)c1ccc(F)cc1 + [H][H] (hydrogen): loss of hydrogen from the alcohol; 14.9; 6.3
CC(=O)CC(O)c1ccc(F)cc1 + O[N+](=O)[O-] (nitric acid) ⇌ CC(=O)CC(O)c1ccc(F)c([N+](=O)[O-])c1 + O (water): nitration of the aromatic ring with nitric acid; -23.8; -22.3
CC(=O)CC(O)c1ccc(F)cc1 + C#N (hydrogen cyanide) ⇌ CC(O)(C#N)CC(O)c1ccc(F)cc1: addition of hydrogen cyanide to the carbonyl group; -11.7; 0.4
OCC1CN=NN1 + ClCl (chlorine) ⇌ OCC1(Cl)CN=NN1 + Cl (hydrogen chloride): chlorination of a saturated carbon; -33.9; -33.1
OCC1CN=NN1 ⇌ C=C1CN=NN1 + O (water): loss of water; 5.9; -5.5
OCC1CN=NN1 ⇌ O=CC1CN=NN1 + [H][H] (hydrogen): loss of hydrogen from the alcohol; 19.4; 10.5
OCC1CN=NN1 + C (methane) ⇌ CC1CN=NN1 + CO (methanol): exchange of groups with methane; 6.0; 3.9
NCC(O)C(=O)Cc1ccc(C(F)(F)F)cc1 + O[N+](=O)[O-] (nitric acid) ⇌ NCC(O)C(=O)Cc1ccc(C(F)(F)F)c([N+](=O)[O-])c1 + O (water): nitration of the aromatic ring with nitric acid; -21.9; -20.1
NCC(O)C(=O)Cc1ccc(C(F)(F)F)cc1 + ClCl (chlorine) ⇌ NC(Cl)C(O)C(=O)Cc1ccc(C(F)(F)F)cc1 + Cl (hydrogen chloride): chlorination of a saturated carbon; -33.2; -32.1
NCC(O)C(=O)Cc1ccc(C(F)(F)F)cc1 + C#N (hydrogen cyanide) ⇌ N#CC(O)(Cc1ccc(C(F)(F)F)cc1)C(O)CN: addition of hydrogen cyanide to the carbonyl group; -13.2; -1.4
NCC(O)C(=O)Cc1ccc(C(F)(F)F)cc1 + NO (hydroxylamine) ⇌ NCC(O)C(Cc1ccc(C(F)(F)F)cc1)=NO + O (water): oxime formation; -11.0; -9.3
O=C1NCC1Cl + ClCl (chlorine) ⇌ O=C1NCC1(Cl)Cl + Cl (hydrogen chloride): chlorination of a saturated carbon; -25.8; -25.1
O=C1NCC1Cl + O (water) ⇌ O=C1NCC1O + Cl (hydrogen chloride): exchange of chlorine for hydroxyl; 3.4; 3.8
O=C1NCC1Cl ⇌ O=C1C=CN1 + Cl (hydrogen chloride): loss of hydrogen chloride; 26.4; 16.2
O=C1NCC1Cl + ClCl (chlorine) ⇌ O=C1NC(Cl)C1Cl + Cl (hydrogen chloride): chlorination of a saturated carbon; -30.3; -29.8
CC(=O)COC(=O)C(O)Cc1ccccc1 + O[N+](=O)[O-] (nitric acid) ⇌ CC(=O)COC(=O)C(O)Cc1ccccc1[N+](=O)[O-] + O (water): nitration of the aromatic ring with nitric acid; -27.4; -25.8
CC(=O)COC(=O)C(O)Cc1ccccc1 + ClCl (chlorine) ⇌ CC(=O)COC(=O)C(O)(Cl)Cc1ccccc1 + Cl (hydrogen chloride): chlorination of a saturated carbon; -30.9; -30.1
CC(=O)COC(=O)C(O)Cc1ccccc1 ⇌ CC(=O)COC(=O)C=Cc1ccccc1 + O (water): loss of water; 7.2; -4.4
CC(=O)COC(=O)C(O)Cc1ccccc1 + ClCl (chlorine) ⇌ CC(=O)COC(=O)C(O)Cc1ccc(Cl)cc1 + Cl (hydrogen chloride): chlorination of the aromatic ring; -29.5; -29.0